Computed enthalpies of isomers (gas phase, 298.15 K)

C13H13NS (±1 kJ/mol):

| isomer | ΔH relative to the lowest isomer listed (kJ/mol) |
| --- | --- |
| C(#C[C@@H]1S[C@@H]2CCC[C@H]12)c1cccnc1 | 0 |
| C(#C[C@@H]1S[C@H]2CCC[C@@H]12)c1cccnc1 | 2 |
| C(#C[C@@H]1S[C@@H]2CCC[C@@H]12)c1cccnc1 | 81 |
| C(#C[C@@H]1S[C@H]2CCC[C@H]12)c1cccnc1 | 81 |

C7H7NO4 (±0.9 kJ/mol):

| isomer | ΔH relative to the lowest isomer listed (kJ/mol) |
| --- | --- |
| C#CC/C=N/OC(=O)CC(=O)O | 2 |
| C#CC/C=N\OC(=O)CC(=O)O | 0 |

C7H5F3 (±1.9 kJ/mol):

| isomer | ΔH relative to the lowest isomer listed (kJ/mol) |
| --- | --- |
| Fc1ccccc1C(F)F | 0 |
| CC#CC=C=CC(F)(F)F | 266 |
| C#CC(=C)/C=C/C(F)(F)F | 209 |
| C#CC[C@@H]1C=C1C(F)(F)F | 375 |
| C#C[C@@H]1C=C(C(F)(F)F)C1 | 267 |